## Bonds broken and formed (computed, gas phase, 298.15 K, bond dissociation enthalpies in kJ/mol, from a machine-learned potential, ±2 kJ/mol)

CC(C)c1cn[nH]n1 + ammonia (N) -> methylamine (CN) + CCc1cn[nH]n1: ΔH 51.6 kJ/mol
  broken: C-C in CC(C)c1cn[nH]n1 329.5, N-H in ammonia (N) 448.6
  formed: C-N in methylamine (CN) 352.4, C-H in CCc1cn[nH]n1 374.1